## Computed electron affinities of radicals (gas phase, 298.15 K, ±0.02 eV)

radical: anion | electron affinity (eV)
[C]#CC1NCCCC1C(O)C1CC1: [C-]#CC1NCCCC1C(O)C1CC1 | 3.458
C#CC1[N]CCCC1C(O)C1CC1: C#CC1[N-]CCCC1C(O)C1CC1 | 1.230
C#CC1NCCCC1C([O])C1CC1: C#CC1NCCCC1C([O-])C1CC1 | 2.341
COc1cccc(C=CCC[NH])c1: COc1cccc(C=CCC[NH-])c1 | 1.048
CSCC([NH])c1ccc(Cl)cc1: CSCC([NH-])c1ccc(Cl)cc1 | 1.537